# Bonds broken and formed, calculated (gas phase, 298.15 K, bond dissociation enthalpies in kJ/mol, ±2 kJ/mol)

CSC1CCN(C(C)(C)C)CC1 + CCl -> CC(C)(C)C + CSC1CCN(Cl)CC1
Broken: C-N in CSC1CCN(C(C)(C)C)CC1 314.8, C-Cl in CCl 349.7
Formed: C-C in CC(C)(C)C 366.4, N-Cl in CSC1CCN(Cl)CC1 246.1
ΔH = 664.5 - 612.5 = 52.0 kJ/mol